Enthalpies of isomers (calculated, gas phase, 298.15 K)

**C9H17NO3S2 (±3 kJ/mol)**

isomer,ΔH relative to the lowest isomer listed (kJ/mol)
CS(=O)(=O)[C@@H]1N[C@H]1COC1CCSCC1,141
CO[C@@]1(S(C)(=O)=O)SCN[C@H]2CCC[C@@H]21,76
NS(=O)(=O)[C@@H]1O[C@H]2CCCCC[C@@H]2CS1,17
NS(=O)(=O)[C@@]12CCCC[C@H]1OCCSC2,0

**C12H11NO2 (±3 kJ/mol)**

isomer,ΔH relative to the lowest isomer listed (kJ/mol)
C#CC/C=C/Cc1ccc([N+](=O)[O-])cc1,425
C#CCC/C=C/c1ccc([N+](=O)[O-])cc1,414
COC(=O)/C=C/Cc1ccc(C#N)cc1,0

**C6H11NOSi (±0.8 kJ/mol)**

isomer,ΔH relative to the lowest isomer listed (kJ/mol)
C=C(C)[C@@H]1NC(=O)[C@@H]1[SiH3],2
C=C(C)[C@@H]1NC(=O)[C@H]1[SiH3],0

**C9H15ClF3NO (±1 kJ/mol)**

isomer,ΔH relative to the lowest isomer listed (kJ/mol)
CN(C)[C@@]1(OC(F)(F)F)CCCC[C@H]1Cl,8
CN(C)[C@@]1(OC(F)(F)F)CCCC[C@@H]1Cl,0